Calculated acidities of CSc1ccc2cccc(C(N)=O)c2c1 (isolated molecules, 298.15 K, machine-learned potential, ±3 kJ/mol):

ion formed: atom | deprotonation enthalpy (kJ/mol)
CSc1ccc2cccc(C([NH-])=O)c2c1: N | 1467.7